**Reaction thermochemistry, calculated (isolated molecules, 298.15 K, machine-learned potential, ±3 kJ/mol)**

reaction: type, reaction enthalpy (kJ/mol)
Nc1ccc(-c2cc(Cl)[nH]n2)cc1 + chlorine (ClCl) -> Nc1ccc(-c2cc(Cl)[nH]n2)cc1Cl + hydrogen chloride (Cl): chlorination of the aromatic ring, -128
COC1(CC(=O)c2ccccc2)CCCCCC1 + nitric acid (O[N+](=O)[O-]) -> COC1(CC(=O)c2ccccc2[N+](=O)[O-])CCCCCC1 + water (O): nitration of the aromatic ring with nitric acid, -113
COCCC(=O)C=C[Si](C)(C)C + hydroxylamine (NO) -> COCCC(C=C[Si](C)(C)C)=NO + water (O): oxime formation, -51